## Isomers of C8H8ClNO2 (calculated, gas phase, 298.15 K, ±0.5 kcal/mol)

isomer: ΔH relative to the lowest isomer listed (kcal/mol)
O/N=C(\Cl)COc1ccccc1: 37.5
O/N=C(/CCl)Oc1ccccc1: 35.0
N#C[C@](O)(CCCl)c1ccco1: 16.1
O=C(CCl)[C@H](O)c1ccncc1: 0.0